## Enthalpies of homolysis (calculated, gas phase, 298.15 K, some bonds left out, ±0.02 eV)

### O=[N+]([O-])NC1CCCC1

bond: radicals formed; enthalpy of homolysis (eV)
N-N: O=[N+][O-] + [NH]C1CCCC1; 2.228
C-N: [NH][N+](=O)[O-] + [CH]1CCCC1; 3.854
C-H: O=[N+]([O-])N[C]1CCCC1 + [H]; 4.018
C-H: O=[N+]([O-])NC1C[CH]CC1 + [H]; 4.162
C-H: O=[N+]([O-])NC1[CH]CCC1 + [H]; 4.208
N-H: O=[N+]([O-])[N]C1CCCC1 + [H]; 4.296

### CC1(NOC#N)CS1

C-O: CC1(N[O])CS1 + [C]#N; 3.327
C-N: C[C]1CS1 + N#CO[NH]; 3.478
N-H: CC1([N]OC#N)CS1 + [H]; 3.736
C-C: [CH3] + N#CON[C]1CS1; 4.069
C-H: CC1(NOC#N)[CH]S1 + [H]; 4.294
C-H: [CH2]C1(NOC#N)CS1 + [H]; 4.441

### OCCSCO

C-S: OCC[S] + [CH2]O; 3.186
C-S: [CH2]CO + OC[S]; 3.348
C-C: [CH2]O + [CH2]SCO; 3.591
C-O: [CH2]SCCO + [OH]; 3.876
C-H: O[CH]CSCO + [H]; 4.045
C-H: OC[CH]SCO + [H]; 4.054
C-H: O[CH]SCCO + [H]; 4.055
C-O: [OH] + [CH2]CSCO; 4.149
O-H: [O]CSCCO + [H]; 4.468
O-H: [O]CCSCO + [H]; 4.653

### COCC(C)(C)[N+](=O)[O-]

C-N: COC[C](C)C + O=[N+][O-]; 2.709
C-C: [CH2]OC + C[C](C)[N+](=O)[O-]; 3.490
C-O: [CH3] + CC(C)(C[O])[N+](=O)[O-]; 3.658
C-C: COC[C](C)[N+](=O)[O-] + [CH3]; 3.719
C-O: C[O] + [CH2]C(C)(C)[N+](=O)[O-]; 3.761
C-H: CO[CH]C(C)(C)[N+](=O)[O-] + [H]; 4.103
C-H: [CH2]OCC(C)(C)[N+](=O)[O-] + [H]; 4.206
C-H: [CH2]C(C)(COC)[N+](=O)[O-] + [H]; 4.461

### C=C(C(=O)OC)C1CC1

C-O: C=C(C([O])=O)C1CC1 + [CH3]; 3.762
C-H: C=C([C]1CC1)C(=O)OC + [H]; 4.156
C-O: C=C([C]=O)C1CC1 + C[O]; 4.275
C-H: [CH2]OC(=O)C(=C)C1CC1 + [H]; 4.295
C-C: C=[C]C1CC1 + CO[C]=O; 4.383
C-H: C=C(C(=O)OC)C1[CH]C1 + [H]; 4.704
C-C: C=[C]C(=O)OC + [CH]1CC1; 4.828
C-H: [CH]=C(C(=O)OC)C1CC1 + [H]; 4.847

### CCC(=O)N(C)CBr

C-Br: [CH2]N(C)C(=O)CC + [Br]; 2.809
C-C: [CH3] + [CH2]C(=O)N(C)CBr; 3.779
C-C: [CH2]C + CN([C]=O)CBr; 3.786
C-N: CCC(=O)[N]CBr + [CH3]; 3.960
C-N: CCC(=O)[N]C + [CH2]Br; 3.976
C-N: CC[C]=O + C[N]CBr; 4.006
C-H: C[CH]C(=O)N(C)CBr + [H]; 4.086
C-H: [CH2]N(CBr)C(=O)CC + [H]; 4.148
C-H: CCC(=O)N(C)[CH]Br + [H]; 4.190
C-H: [CH2]CC(=O)N(C)CBr + [H]; 4.423

### CC(C)c1nc(N)cs1

C-C: [CH3] + C[CH]c1nc(N)cs1; 3.187
C-H: C[C](C)c1nc(N)cs1 + [H]; 3.536
N-H: CC(C)c1nc([NH])cs1 + [H]; 3.824
C-H: [CH2]C(C)c1nc(N)cs1 + [H]; 4.454
C-C: C[CH]C + Nc1cs[c]n1; 4.473
C-N: CC(C)c1n[c]cs1 + [NH2]; 4.632
C-H: CC(C)c1nc(N)[c]s1 + [H]; 5.170

### C=C(C)C(C)N

C-C: C=C(C)[CH]N + [CH3]; 3.039
C-N: C=C(C)[CH]C + [NH2]; 3.166
C-H: C=C(C)[C](C)N + [H]; 3.412
C-H: [CH2]C(=C)C(C)N + [H]; 3.834
C-C: C=[C]C + C[CH]N; 3.945
C-C: C=[C]C(C)N + [CH3]; 4.289
N-H: C=C(C)C(C)[NH] + [H]; 4.382
C-H: [CH2]C(N)C(=C)C + [H]; 4.418
C-H: [CH]=C(C)C(C)N + [H]; 4.854